**Conformers, calculated (isolated molecules, atoms numbered as in the SMILES, hydrogens last, ±0.1 kcal/mol)**

**O/N=C\C(=N/O)c1nncc2nncnc12**

conformer: shape | ΔE (kcal/mol)
1: H17-O1-N2-C3 -177°; N2-C3-C4-N5 155°; C4-N5-O6-H19 179°; C3-C4-C7-N8 127° | 0.00
2: H17-O1-N2-C3 178°; N2-C3-C4-N5 143°; C4-N5-O6-H19 179°; C3-C4-C7-N8 -50° | 0.07

**O/N=C\C(=N\c1ccnnn1)c1nnc(S)[nH]1**

1: H18-O1-N2-C3 177°; N2-C3-C4-N5 128°; C4-N5-C6-C7 -133°; C3-C4-C12-N13 -31°; N14-C15-S16-H22 1°; hydrogen bond N17-H···N11 1.98 Å | 0.00
2: H18-O1-N2-C3 177°; N2-C3-C4-N5 125°; C4-N5-C6-C7 -138°; C3-C4-C12-N13 -28°; N14-C15-S16-H22 2°; hydrogen bond N17-H···N11 1.95 Å | 0.01
3: H18-O1-N2-C3 -175°; N2-C3-C4-N5 -52°; C4-N5-C6-C7 -140°; C3-C4-C12-N13 -19°; N14-C15-S16-H22 2°; hydrogen bond N17-H···N11 1.89 Å | 0.87
4: H18-O1-N2-C3 178°; N2-C3-C4-N5 69°; C4-N5-C6-C7 -144°; C3-C4-C12-N13 -20°; N14-C15-S16-H22 3°; hydrogen bond N17-H···N11 1.90 Å | 0.89

**O/N=C/[C@H](CCc1cc[nH]c1)c1nncs1**

1: H17-O1-N2-C3 -180°; N2-C3-C4-C5 -118°; C3-C4-C5-C6 178°; C4-C5-C6-C7 -58°; C5-C6-C7-C8 -64° | 0.00
2: H17-O1-N2-C3 178°; N2-C3-C4-C5 -117°; C3-C4-C5-C6 66°; C4-C5-C6-C7 64°; C5-C6-C7-C8 74° | 0.42
3: H17-O1-N2-C3 180°; N2-C3-C4-C5 -115°; C3-C4-C5-C6 176°; C4-C5-C6-C7 -63°; C5-C6-C7-C8 -80° | 0.44
4: H17-O1-N2-C3 179°; N2-C3-C4-C5 -114°; C3-C4-C5-C6 178°; C4-C5-C6-C7 -58°; C5-C6-C7-C8 123° | 0.70
5: H17-O1-N2-C3 180°; N2-C3-C4-C5 -116°; C3-C4-C5-C6 157°; C4-C5-C6-C7 59°; C5-C6-C7-C8 -129° | 0.93

**O/N=C\[C@H](CCc1cc[nH]c1)c1nncs1**

1: H17-O1-N2-C3 -178°; N2-C3-C4-C5 -85°; C3-C4-C5-C6 178°; C4-C5-C6-C7 -57°; C5-C6-C7-C8 -51° | 0.00
2: H17-O1-N2-C3 -179°; N2-C3-C4-C5 -81°; C3-C4-C5-C6 154°; C4-C5-C6-C7 56°; C5-C6-C7-C8 58° | 0.26
3: H17-O1-N2-C3 -178°; N2-C3-C4-C5 -81°; C3-C4-C5-C6 175°; C4-C5-C6-C7 -63°; C5-C6-C7-C8 -81° | 0.53
4: H17-O1-N2-C3 -177°; N2-C3-C4-C5 -80°; C3-C4-C5-C6 175°; C4-C5-C6-C7 82°; C5-C6-C7-C8 69° | 0.68
5: H17-O1-N2-C3 180°; N2-C3-C4-C5 -149°; C3-C4-C5-C6 63°; C4-C5-C6-C7 62°; C5-C6-C7-C8 -87° | 0.88

**O/N=C\[C@H](CCc1cccc2ccccc12)c1cncnn1**

1: H23-O1-N2-C3 178°; N2-C3-C4-C5 -154°; C3-C4-C5-C6 -179°; C4-C5-C6-C7 -45°; C5-C6-C7-C8 108° | 0.00
2: H23-O1-N2-C3 178°; N2-C3-C4-C5 -149°; C3-C4-C5-C6 175°; C4-C5-C6-C7 179°; C5-C6-C7-C8 102° | 0.08
3: H23-O1-N2-C3 180°; N2-C3-C4-C5 -150°; C3-C4-C5-C6 64°; C4-C5-C6-C7 62°; C5-C6-C7-C8 -101° | 0.42
4: H23-O1-N2-C3 -178°; N2-C3-C4-C5 -102°; C3-C4-C5-C6 66°; C4-C5-C6-C7 -175°; C5-C6-C7-C8 -99° | 1.38

**O/N=C/[C@H](Cc1ccc(C(F)(F)F)nc1)c1ccno1**

1: H21-O1-N2-C3 179°; N2-C3-C4-C5 -112°; C3-C4-C5-C6 179°; C4-C5-C6-C7 90°; C8-C9-C10-F11 -1° | 0.00
2: H21-O1-N2-C3 180°; N2-C3-C4-C5 -114°; C3-C4-C5-C6 -60°; C4-C5-C6-C7 -82°; C8-C9-C10-F11 -119° | 0.14
3: H21-O1-N2-C3 179°; N2-C3-C4-C5 -115°; C3-C4-C5-C6 -62°; C4-C5-C6-C7 -85°; C8-C9-C10-F11 -124° | 0.16
4: H21-O1-N2-C3 179°; N2-C3-C4-C5 -12°; C3-C4-C5-C6 -74°; C4-C5-C6-C7 96°; C8-C9-C10-F11 -121° | 0.88
5: H21-O1-N2-C3 -178°; N2-C3-C4-C5 -110°; C3-C4-C5-C6 65°; C4-C5-C6-C7 85°; C8-C9-C10-F11 -117° | 1.60